Computed tautomeric equilibria (isolated molecules, 298.15 K, ±0.02 eV)

| tautomer A | tautomer B | ΔH (A to B) (eV) | ΔG (A to B) (eV) |
| --- | --- | --- | --- |
| CC(C)CNC(O)C(N)=S | CC(C)CNC(=O)C(N)S | -0.386 | -0.432 |
| CC(C)CN=C(O)C(N)S | CC(C)CNC(=O)C(N)S | -0.622 | -0.633 |
| CC(C)CNC(O)C(=N)S | CC(C)CNC(=O)C(N)S | -0.833 | -0.866 |
| CC(C)CNC(O)=C(N)S | CC(C)CNC(=O)C(N)S | -0.794 | -0.811 |
| CC(C)=C1C=CC(C2CC2)=CN1 | CC(C)c1ccc(C2CC2)cn1 | -1.022 | -0.973 |
| CC(=C(O)O)P(C)C | CC(C(=O)O)P(C)C | -0.858 | -0.830 |
| COc1cccc(S(=O)(=O)NC=[N+]([O-])O)c1 | COc1cccc(S(=O)(=O)NC[N+](=O)[O-])c1 | -0.551 | -0.529 |
| CN(C)CN=C(O)c1cccc(N(C)C)c1 | CN(C)CNC(=O)c1cccc(N(C)C)c1 | -0.403 | -0.427 |
| C=C(O)Cc1ccc([N+](=O)[O-])cc1 | CC(=O)Cc1ccc([N+](=O)[O-])cc1 | -0.466 | -0.492 |
| CC(O)=Cc1ccc([N+](=O)[O-])cc1 | CC(=O)Cc1ccc([N+](=O)[O-])cc1 | -0.288 | -0.320 |
| CN(C)CC(O)=Nc1cccc(Cl)c1 | CN(C)CC(=O)Nc1cccc(Cl)c1 | -0.563 | -0.561 |
| CN(C)C=C(O)Nc1cccc(Cl)c1 | CN(C)CC(=O)Nc1cccc(Cl)c1 | -0.987 | -0.971 |
| CN(C)Cc1nnn[nH]1 | CN(C)Cc1nn[nH]n1 | 0.056 | 0.059 |
| C=C(O)NCCc1cccc(C#N)c1 | CC(=O)NCCc1cccc(C#N)c1 | -1.073 | -1.114 |
| CC(O)=NCCc1cccc(C#N)c1 | CC(=O)NCCc1cccc(C#N)c1 | -0.612 | -0.647 |
| COC(O)=Cc1ccncc1 | COC(=O)Cc1ccncc1 | -0.880 | -0.900 |
| COC(=O)C=C1C=CNC=C1 | COC(=O)Cc1ccncc1 | -0.487 | -0.499 |
| CC(C)C=C(O)OCOc1ccccc1 | CC(C)CC(=O)OCOc1ccccc1 | -1.156 | -1.148 |
| O=CCN=C(O)OC=[N+]([O-])O | O=CCNC(=O)OC[N+](=O)[O-] | -1.715 | -1.674 |
| [O-][N+](O)=COC(O)=NC=CO | O=CCNC(=O)OC[N+](=O)[O-] | -1.698 | -1.741 |
| O=CCNC(=O)OC=[N+]([O-])O | O=CCNC(=O)OC[N+](=O)[O-] | -0.772 | -0.752 |
| O=CCN=C(O)OC[N+](=O)[O-] | O=CCNC(=O)OC[N+](=O)[O-] | -0.883 | -0.893 |